## Calculated geometry (gas phase, Å, at the energy minimum)

### N[C@@H]1C(=O)NC(=O)[C@@H]1[N+](=O)[O-], C4H5N3O4

Rotational constants (GHz): 1.575, 1.180, 0.817

16
N[C@@H]1C(=O)NC(=O)[C@@H]1[N+](=O)[O-]
O -1.9712 -1.2494 1.1661
H -0.3118 0.7514 2.6637
C -0.2900 -0.1548 -1.6614
C -1.3090 -0.6393 0.3737
H -1.8311 -1.5607 -1.4564
N -1.2635 -0.8667 -0.9959
H 0.7444 -0.3347 2.0634
N 0.3188 0.5680 1.8969
H 0.7034 1.6573 -0.9404
N 1.7756 -0.0375 -0.3777
O -0.0637 -0.1753 -2.8392
O 2.7915 0.5586 -0.6634
C 0.4674 0.6564 -0.6012
C -0.4042 0.5639 0.6551
H -1.0634 1.4349 0.6361
O 1.7070 -1.1722 0.0806

### N[C@@H]1C(=O)NC(=O)[C@H]1[N+](=O)[O-], C4H5N3O4

Rotational constants (GHz): 1.763, 0.975, 0.725

16
N[C@@H]1C(=O)NC(=O)[C@H]1[N+](=O)[O-]
H -0.3073 -0.2235 1.6565
N -1.7679 -1.0195 0.3947
C 1.1097 0.9150 -0.6982
H 2.5260 -1.0029 -0.1309
C 0.5937 -0.4643 -0.3090
H 0.1860 -0.8956 -1.2311
O 2.1831 1.1622 -1.1764
H 1.4925 -2.2240 0.1968
O -1.9730 1.8739 0.5731
C -0.5815 -0.1419 0.6084
O -2.1393 -1.1632 -0.7606
H 0.1664 2.8014 -0.6752
N 1.6452 -1.2325 0.3143
C -0.9644 1.3029 0.2734
O -2.2804 -1.5174 1.3797
N 0.1112 1.8293 -0.4156

### COC(=O)CSSCCC(=O)O, C6H10O4S2

Rotational constants (GHz): 1.138, 0.528, 0.422

22
COC(=O)CSSCCC(=O)O
H 3.0114 -1.9668 -0.4203
O -1.8588 2.0842 -0.5142
H 1.5962 -3.8167 0.3868
H -0.3072 3.4333 -0.7744
C 1.5042 -0.4762 -0.4191
S -1.2681 -1.3202 1.4176
O 1.8904 0.0398 0.7520
H 1.3440 0.8278 0.9191
C 1.2587 -2.7852 0.4918
H -2.8876 -0.0869 0.1369
S -0.5530 -2.9158 0.3725
C 1.9304 -1.9094 -0.5615
H -1.9515 3.9667 -1.2241
H 1.6802 -2.2419 -1.5651
C -1.2494 1.2509 0.3255
H -1.4737 3.8586 0.4946
O 0.8540 0.1284 -1.2383
H 1.5041 -2.4461 1.4956
C -1.8009 -0.1437 0.1429
O -0.3949 1.5979 1.1061
H -1.4712 -0.5068 -0.8285
C -1.3573 3.4282 -0.4959